# Reaction enthalpies from bond strengths, calculated (isolated molecules, 298.15 K, bond dissociation enthalpies in kJ/mol, ±3 kJ/mol)

NC(=O)C1CCC(c2ccccc2)CC1 + hydrogen peroxide (OO) -> hydroxylamine (NO) + O=C(O)C1CCC(c2ccccc2)CC1: ΔH -102 kJ/mol
  broken: N-C in NC(=O)C1CCC(c2ccccc2)CC1 411, O-O in hydrogen peroxide (OO) 210
  formed: N-O in hydroxylamine (NO) 266, C-O in O=C(O)C1CCC(c2ccccc2)CC1 457